**Enthalpies of isomers of C6H5N3O3 (computed, gas phase, 298.15 K, ±0.9 kJ/mol)**

| isomer | ΔH relative to the lowest isomer listed (kJ/mol) |
| --- | --- |
| O=C(O)c1cnnc(/C=N/O)c1 | 0.0 |
| O=C(O)c1cnnc(/C=N\O)c1 | 9.6 |